## Heats of reaction (computed, gas phase, 298.15 K, ±0.6 kcal/mol)

reaction: heat of reaction (kcal/mol) | ΔG (kcal/mol)
COCOB(O)O + chlorine, ClCl = OB(O)OCOCCl + hydrogen chloride, Cl: -31.0 | -30.1
COCOB(O)O + chlorine, ClCl = COC(Cl)OB(O)O + hydrogen chloride, Cl: -32.4 | -31.4